# Conformers of NNc1ncnc(N(CCCO)C(=O)Nc2nn[nH]n2)c1Br (calculated, isolated molecules, atoms numbered as in the SMILES, hydrogens last, from a machine-learned potential, ±0.4 kJ/mol)

{"conformer": "1", "shape": "H23-N1-N2-C3 41°; N1-N2-C3-N4 10°; N6-C7-N8-C9 40°; C7-N8-C9-C10 82°; N8-C9-C10-C11 59°; hydrogen bond N15-H···O12 1.87 Å", "relative_energy_kj_per_mol": 0.0}
{"conformer": "2", "shape": "H23-N1-N2-C3 48°; N1-N2-C3-N4 5°; N6-C7-N8-C9 112°; C7-N8-C9-C10 -78°; N8-C9-C10-C11 -63°; hydrogen bond O12-H···O14 1.96 Å; hydrogen bond N15-H···N6 2.07 Å", "relative_energy_kj_per_mol": 5.4}
{"conformer": "3", "shape": "H23-N1-N2-C3 62°; N1-N2-C3-N4 -3°; N6-C7-N8-C9 121°; C7-N8-C9-C10 -100°; N8-C9-C10-C11 57°; hydrogen bond N15-H···N6 1.99 Å", "relative_energy_kj_per_mol": 10.2}
{"conformer": "4", "shape": "H23-N1-N2-C3 38°; N1-N2-C3-N4 10°; N6-C7-N8-C9 33°; C7-N8-C9-C10 80°; N8-C9-C10-C11 97°; hydrogen bond N15-H···O12 1.84 Å", "relative_energy_kj_per_mol": 13.9}
{"conformer": "5", "shape": "H23-N1-N2-C3 49°; N1-N2-C3-N4 5°; N6-C7-N8-C9 120°; C7-N8-C9-C10 -98°; N8-C9-C10-C11 -174°; hydrogen bond N15-H···N6 2.00 Å", "relative_energy_kj_per_mol": 17.0}